## Calculated conformers (gas phase, atoms numbered as in the SMILES, hydrogens last, from a machine-learned potential, ±0.1 kcal/mol)

### O=C(N[C@@H]1CSC[C@H]2CCC[C@H]2C1)c1ccccn1

conformer	shape	ΔE (kcal/mol)
1	O1-C2-N3-C4 -3°; C2-N3-C4-C5 -77°; O1-C2-C14-C15 -2°	0.00
2	O1-C2-N3-C4 3°; C2-N3-C4-C5 -159°; O1-C2-C14-C15 2°	0.17
3	O1-C2-N3-C4 0°; C2-N3-C4-C5 -158°; O1-C2-C14-C15 1°	0.17
4	O1-C2-N3-C4 1°; C2-N3-C4-C5 50°; O1-C2-C14-C15 0°; hydrogen bond N3-H···N19 2.13 Å	1.91

### O=C(N[C@@H]1CSC[C@@H]2CCCC[C@@H]21)[C@@H]1CCNC1

conformer	shape	ΔE (kcal/mol)
1	O1-C2-N3-C4 -1°; C2-N3-C4-C5 -78°; O1-C2-C14-C15 -110°; hydrogen bond N3-H···N17 2.13 Å	0.00
2	O1-C2-N3-C4 5°; C2-N3-C4-C5 -155°; O1-C2-C14-C15 -102°; hydrogen bond N3-H···N17 2.11 Å	1.68
3	O1-C2-N3-C4 -1°; C2-N3-C4-C5 -82°; O1-C2-C14-C15 28°	2.83
4	O1-C2-N3-C4 2°; C2-N3-C4-C5 43°; O1-C2-C14-C15 32°	5.34
5	O1-C2-N3-C4 -4°; C2-N3-C4-C5 -131°; O1-C2-C14-C15 29°	5.53

### O=C(N[C@@H]1CCC[C@@H]2NCO[C@@H]21)N[C@@H]1CSCC[C@@H]1F

conformer	shape	ΔE (kcal/mol)
1	O1-C2-N3-C4 15°; C2-N3-C4-C5 -156°; O1-C2-N13-C14 10°; C2-N13-C14-C15 -156°	0.00
2	O1-C2-N3-C4 -7°; C2-N3-C4-C5 -80°; O1-C2-N13-C14 162°; C2-N13-C14-C15 -71°	1.19
3	O1-C2-N3-C4 12°; C2-N3-C4-C5 -74°; O1-C2-N13-C14 12°; C2-N13-C14-C15 -159°; hydrogen bond N3-H···O11 2.17 Å	1.50
4	O1-C2-N3-C4 17°; C2-N3-C4-C5 -156°; O1-C2-N13-C14 1°; C2-N13-C14-C15 -131°	2.28
5	O1-C2-N3-C4 -7°; C2-N3-C4-C5 -92°; O1-C2-N13-C14 13°; C2-N13-C14-C15 -161°	2.91

### O=C(N[C@@H]1CCC[C@@H]2NCO[C@H]21)N[C@@H]1CSCC[C@@H]1F

conformer	shape	ΔE (kcal/mol)
1	O1-C2-N3-C4 8°; C2-N3-C4-C5 -75°; O1-C2-N13-C14 161°; C2-N13-C14-C15 -136°; N3 on C4 equatorial; N9 on C8 equatorial; O11 on C12 equatorial; N13 on C14 axial; F20 on C19 equatorial	0.00
2	O1-C2-N3-C4 13°; C2-N3-C4-C5 -77°; O1-C2-N13-C14 7°; C2-N13-C14-C15 -138°; N3 on C4 equatorial; N9 on C8 equatorial; O11 on C12 equatorial; N13 on C14 axial; F20 on C19 equatorial	0.42
3	O1-C2-N3-C4 15°; C2-N3-C4-C5 -78°; O1-C2-N13-C14 -11°; C2-N13-C14-C15 -101°; N3 on C4 equatorial; N9 on C8 equatorial; O11 on C12 equatorial; N13 on C14 axial; F20 on C19 equatorial	0.50
4	O1-C2-N3-C4 151°; C2-N3-C4-C5 -147°; O1-C2-N13-C14 1°; C2-N13-C14-C15 -67°; hydrogen bond N13-H···O11 1.92 Å	3.48
5	O1-C2-N3-C4 12°; C2-N3-C4-C5 -77°; O1-C2-N13-C14 12°; C2-N13-C14-C15 -155°	3.93

### O=C(N[C@@H]1CCC[C@@H]2NCO[C@H]21)N[C@@H]1CSCC[C@H]1F

conformer	shape	ΔE (kcal/mol)
1	O1-C2-N3-C4 11°; C2-N3-C4-C5 -79°; O1-C2-N13-C14 12°; C2-N13-C14-C15 -77°; N3 on C4 equatorial; N9 on C8 equatorial; O11 on C12 equatorial; N13 on C14 equatorial; F20 on C19 equatorial	0.00
2	O1-C2-N3-C4 149°; C2-N3-C4-C5 -148°; O1-C2-N13-C14 0°; C2-N13-C14-C15 62°; N3 on C4 equatorial; N9 on C8 equatorial; O11 on C12 equatorial; N13 on C14 equatorial; F20 on C19 equatorial; hydrogen bond N13-H···O11 1.93 Å	0.08
3	O1-C2-N3-C4 147°; C2-N3-C4-C5 -146°; O1-C2-N13-C14 -3°; C2-N13-C14-C15 63°; N3 on C4 equatorial; N9 on C8 equatorial; O11 on C12 equatorial; N13 on C14 equatorial; F20 on C19 equatorial; hydrogen bond N13-H···O11 1.94 Å	0.09
4	O1-C2-N3-C4 11°; C2-N3-C4-C5 -76°; O1-C2-N13-C14 -15°; C2-N13-C14-C15 67°; N3 on C4 equatorial; N9 on C8 equatorial; O11 on C12 equatorial; N13 on C14 equatorial; F20 on C19 equatorial	1.35
5	O1-C2-N3-C4 18°; C2-N3-C4-C5 -142°; O1-C2-N13-C14 -17°; C2-N13-C14-C15 67°; N3 on C4 equatorial; N9 on C8 equatorial; O11 on C12 equatorial; N13 on C14 equatorial; F20 on C19 equatorial	3.03

### O=C(N[C@@H]1CSCCCN1)c1ccc2ncccc2c1

conformer	shape	ΔE (kcal/mol)
1	O1-C2-N3-C4 5°; C2-N3-C4-C5 -169°; O1-C2-C11-C12 -16°	0.00
2	O1-C2-N3-C4 7°; C2-N3-C4-C5 -168°; O1-C2-C11-C12 -163°	0.24
3	O1-C2-N3-C4 8°; C2-N3-C4-C5 -76°; O1-C2-C11-C12 -21°	3.35
4	O1-C2-N3-C4 -9°; C2-N3-C4-C5 -94°; O1-C2-C11-C12 -26°	3.49
5	O1-C2-N3-C4 -8°; C2-N3-C4-C5 -87°; O1-C2-C11-C12 161°	3.61